## Calculated reaction enthalpies from bond strengths (isolated molecules, 298.15 K, bond dissociation enthalpies in kJ/mol, ±1.8 kJ/mol)

C=C(C)CPO + S → C=C(C)CPS + O
Broken: P-O in C=C(C)CPO 406, S-H in S 380
Formed: P-S in C=C(C)CPS 295, O-H in O 496
ΔH = 786 - 791 = -5 kJ/mol

C=CCCP + N → NCP + C=CC
Broken: C-C in C=CCCP 295, N-H in N 449
Formed: C-N in NCP 336, C-H in C=CC 366
ΔH = 744 - 702 = 42 kJ/mol

C=CCPCO + OO → O + C=CCPC(O)O
Broken: H-C in C=CCPCO 384, O-O in OO 210
Formed: H-O in O 496, C-O in C=CCPC(O)O 389
ΔH = 594 - 885 = -291 kJ/mol

C=CCPCS + C → C=CC + CPCS
Broken: C-C in C=CCPCS 408, C-H in C 438
Formed: C-C in C=CC 423, C-H in CPCS 408
ΔH = 846 - 831 = 15 kJ/mol